## Deprotonation enthalpies (computed, gas phase, 298.15 K, ±2 kJ/mol)

### C=Cc1cccc(OC(C)=O)c1CO

ion formed	atom	deprotonation enthalpy (kJ/mol)
C=Cc1cccc(OC([CH2-])=O)c1CO	C	1480
C=Cc1cccc(OC(C)=O)c1C[O-]	O	1513

### C#CCC1CC1C=C

ion formed	atom	deprotonation enthalpy (kJ/mol)
[C-]#CCC1CC1C=C	C	1576

### CC1CSCCCC1B(O)O

ion formed	atom	deprotonation enthalpy (kJ/mol)
CC1CSCCCC1B([O-])O	O	1476